## Calculated bond strengths (gas phase, 298.15 K, some bonds left out, machine-learned potential, ±0.02 eV)

### COc1cncc(S)c1

bond	radicals formed	bond dissociation enthalpy (eV)
C-O	[CH3] (methyl radical) + [O]c1cncc(S)c1	2.864
S-H	COc1cncc([S])c1 + [H] (hydrogen atom)	3.476
C-S	COc1c[c]cnc1 + [SH] (sulfanyl radical)	3.794
C-H	[CH2]Oc1cncc(S)c1 + [H] (hydrogen atom)	4.251
C-O	C[O] (methoxy radical) + Sc1c[c]cnc1	4.408
C-H	COc1[c]ncc(S)c1 + [H] (hydrogen atom)	4.613
C-H	COc1cn[c]c(S)c1 + [H] (hydrogen atom)	4.677
C-H	COc1[c]c(S)cnc1 + [H] (hydrogen atom)	4.894

### CN(c1ncns1)S(=O)(=O)C1(C=O)CCC1

bond	radicals formed	bond dissociation enthalpy (eV)
C-S	CN(c1ncns1)[S](=O)=O + O=C[C]1CCC1	2.830
C-N	[CH3] (methyl radical) + O=CC1(S(=O)(=O)[N]c2ncns2)CCC1	3.398
C-C	CN(c1ncns1)S(=O)(=O)[C]1CCC1 + [CH]=O (formyl radical)	3.502
C-H	CN(c1ncns1)S(=O)(=O)C1([C]=O)CCC1 + [H] (hydrogen atom)	3.930
C-H	[CH2]N(c1ncns1)S(=O)(=O)C1(C=O)CCC1 + [H] (hydrogen atom)	4.213
C-H	CN(c1ncns1)S(=O)(=O)C1(C=O)[CH]CC1 + [H] (hydrogen atom)	4.333
C-H	CN(c1ncns1)S(=O)(=O)C1(C=O)C[CH]C1 + [H] (hydrogen atom)	4.373
C-N	C[N]S(=O)(=O)C1(C=O)CCC1 + [c]1ncns1	4.431
C-H	CN(c1n[c]ns1)S(=O)(=O)C1(C=O)CCC1 + [H] (hydrogen atom)	4.905

### O=C(C=CCO)CCO

bond	radicals formed	bond dissociation enthalpy (eV)
C-H	O=C(C=C[CH]O)CCO + [H] (hydrogen atom)	2.943
C-O	[CH2]C=CC(=O)CCO + [OH] (hydroxyl radical)	3.309
C-C	[CH2]C(=O)C=CCO + [CH2]O	3.620
C-C	O=[C]C=CCO + [CH2]CO	3.743
C-H	O=C([CH]CO)C=CCO + [H] (hydrogen atom)	4.042
C-H	O=C(C=CCO)C[CH]O + [H] (hydrogen atom)	4.106
C-O	[CH2]CC(=O)C=CCO + [OH] (hydroxyl radical)	4.192
C-C	O=[C]CCO + [CH]=CCO	4.244
C-C	[CH]=CC(=O)CCO + [CH2]O	4.267
O-H	[O]CC=CC(=O)CCO + [H] (hydrogen atom)	4.579
C-H	O=C(C=[C]CO)CCO + [H] (hydrogen atom)	4.636
O-H	[O]CCC(=O)C=CCO + [H] (hydrogen atom)	4.674
C-H	O=C([C]=CCO)CCO + [H] (hydrogen atom)	4.769

### CC(C)c1ccc(S(C)(=O)=O)o1

bond	radicals formed	bond dissociation enthalpy (eV)
C-S	CC(C)c1ccc([S](=O)=O)o1 + [CH3] (methyl radical)	3.161
C-C	[CH3] (methyl radical) + C[CH]c1ccc(S(C)(=O)=O)o1	3.215
C-H	C[C](C)c1ccc(S(C)(=O)=O)o1 + [H] (hydrogen atom)	3.583
C-S	CC(C)c1cc[c]o1 + C[S](=O)=O	3.778
C-H	[CH2]C(C)c1ccc(S(C)(=O)=O)o1 + [H] (hydrogen atom)	4.458
C-H	[CH2]S(=O)(=O)c1ccc(C(C)C)o1 + [H] (hydrogen atom)	4.514
C-C	C[CH]C (isopropyl radical) + CS(=O)(=O)c1cc[c]o1	4.858
C-H	CC(C)c1[c]cc(S(C)(=O)=O)o1 + [H] (hydrogen atom)	5.207
C-H	CC(C)c1c[c]c(S(C)(=O)=O)o1 + [H] (hydrogen atom)	5.265

### CP(CBr)n1cnnc1

bond	radicals formed	bond dissociation enthalpy (eV)
C-Br	[CH2]P(C)n1cnnc1 + [Br] (bromine atom)	2.828
C-P	C[P]n1cnnc1 + [CH2]Br	3.093
C-P	[CH3] (methyl radical) + BrC[P]n1cnnc1	3.258
N-P	C[P]CBr + C1=NN=C[N]1	3.476
C-H	CP([CH]Br)n1cnnc1 + [H] (hydrogen atom)	4.146
C-H	[CH2]P(CBr)n1cnnc1 + [H] (hydrogen atom)	4.302
C-H	CP(CBr)n1[c]nnc1 + [H] (hydrogen atom)	5.112

### NCc1cccc(OCc2ccccc2)c1

bond	radicals formed	bond dissociation enthalpy (eV)
C-O	NCc1cccc([O])c1 + [CH2]c1ccccc1 (benzyl radical)	2.344
C-N	[NH2] (amino radical) + [CH2]c1cccc(OCc2ccccc2)c1	3.185
C-H	N[CH]c1cccc(OCc2ccccc2)c1 + [H] (hydrogen atom)	3.473
C-H	NCc1cccc(O[CH]c2ccccc2)c1 + [H] (hydrogen atom)	3.680
C-C	[CH2]N + [c]1cccc(OCc2ccccc2)c1	4.142
N-H	[NH]Cc1cccc(OCc2ccccc2)c1 + [H] (hydrogen atom)	4.340
C-C	[CH2]Oc1cccc(CN)c1 + [c]1ccccc1 (phenyl radical)	4.359
C-O	NCc1c[c]ccc1 + [O]Cc1ccccc1	4.437
C-H	NCc1[c]c(OCc2ccccc2)ccc1 + [H] (hydrogen atom)	4.831
C-H	NCc1c[c]cc(OCc2ccccc2)c1 + [H] (hydrogen atom)	4.875
C-H	NCc1cccc(OCc2c[c]ccc2)c1 + [H] (hydrogen atom)	4.879
C-H	NCc1cccc(OCc2[c]cccc2)c1 + [H] (hydrogen atom)	4.885
C-H	NCc1cccc(OCc2cc[c]cc2)c1 + [H] (hydrogen atom)	4.891
C-H	NCc1[c]ccc(OCc2ccccc2)c1 + [H] (hydrogen atom)	4.919
C-H	NCc1cc[c]c(OCc2ccccc2)c1 + [H] (hydrogen atom)	4.932

### CS(=O)(=O)c1cc(Br)n[nH]1

bond	radicals formed	bond dissociation enthalpy (eV)
C-S	[CH3] (methyl radical) + O=[S](=O)c1cc(Br)n[nH]1	3.197
C-Br	CS(=O)(=O)c1c[c]n[nH]1 + [Br] (bromine atom)	3.665
C-S	C[S](=O)=O + Brc1c[c][nH]n1	3.741
C-H	[CH2]S(=O)(=O)c1cc(Br)n[nH]1 + [H] (hydrogen atom)	4.522
N-H	CS(=O)(=O)C1=CC(Br)=N[N]1 + [H] (hydrogen atom)	4.637
C-H	CS(=O)(=O)c1[c]c(Br)n[nH]1 + [H] (hydrogen atom)	5.332

### CN(C)c1ccc(CO)nc1

bond	radicals formed	bond dissociation enthalpy (eV)
C-N	[CH3] (methyl radical) + C[N]c1ccc(CO)nc1	3.027
C-H	CN(C)c1ccc([CH]O)nc1 + [H] (hydrogen atom)	3.462
C-O	[CH2]c1ccc(N(C)C)cn1 + [OH] (hydroxyl radical)	3.618
C-H	[CH2]N(C)c1ccc(CO)nc1 + [H] (hydrogen atom)	3.916
C-N	C[N]C + OCc1cc[c]cn1	4.133
C-C	CN(C)c1cc[c]nc1 + [CH2]O	4.275
C-H	CN(C)c1[c]nc(CO)cc1 + [H] (hydrogen atom)	4.591
O-H	CN(C)c1ccc(C[O])nc1 + [H] (hydrogen atom)	4.604
C-H	CN(C)c1[c]cc(CO)nc1 + [H] (hydrogen atom)	4.810
C-H	CN(C)c1c[c]c(CO)nc1 + [H] (hydrogen atom)	4.882